Calculated electron affinities of radicals (gas phase, 298.15 K, ±0.6 kcal/mol)

radical: anion; electron affinity (kcal/mol)
COC([O])(C[SiH3])c1ccc(C(F)(F)F)cc1: COC([O-])(C[SiH3])c1ccc(C(F)(F)F)cc1; 74.7